Geometry of CCOc1n[nH]c(Br)c1C(=O)NC(F)(F)F, C7H7BrF3N3O2, calculated (gas phase, Å, at the energy minimum)

23
C7H7BrF3N3O2
C 1.2955 -1.5365 2.6288
C 0.6379 -1.9648 1.3438
O 0.3067 -0.7648 0.6206
C -0.2897 -0.9467 -0.5659
N -0.5532 -2.1393 -1.0619
N -1.1447 -1.8630 -2.2538
C -1.2493 -0.5499 -2.4955
Br -2.0183 0.0674 -4.0581
C -0.7006 0.1170 -1.4140
C -0.5958 1.5714 -1.2345
O -1.0016 2.3784 -2.0405
N 0.0147 1.9385 -0.0521
C 0.1984 3.2806 0.3187
F 0.9564 3.9560 -0.5385
F 0.8104 3.2932 1.5077
F -0.9458 3.9465 0.4425
H 0.6188 -0.9277 3.2246
H 1.5697 -2.4154 3.2094
H 2.1974 -0.9624 2.4266
H 1.2980 -2.5706 0.7246
H -0.2786 -2.5275 1.5169
H -1.4524 -2.6124 -2.8460
H 0.3260 1.2320 0.5964

Rotational constants (GHz): 0.452, 0.278, 0.178